Calculated bond strengths (gas phase, 298.15 K, ±2 kJ/mol)

CSCC(N)(O)CO:

| bond | radicals formed | bond dissociation enthalpy (kJ/mol) |
| --- | --- | --- |
| O-H | CSCC(N)([O])CO + [H] | 451.0 |
| O-H | CSCC(N)(O)C[O] + [H] | 440.5 |
| N-H | CSCC([NH])(O)CO + [H] | 429.6 |
| C-O | [CH2]C(N)(O)CSC + [OH] | 406.7 |
| C-H | CS[CH]C(N)(O)CO + [H] | 396.4 |
| C-O | CSC[C](N)CO + [OH] | 393.3 |
| C-H | [CH2]SCC(N)(O)CO + [H] | 393.0 |
| C-H | CSCC(N)(O)[CH]O + [H] | 391.5 |
| C-N | CSC[C](O)CO + [NH2] | 365.7 |
| C-C | CSC[C](N)O + [CH2]O | 347.5 |
| C-C | [CH2]SC + N[C](O)CO | 336.3 |
| C-S | C[S] + [CH2]C(N)(O)CO | 312.3 |
| C-S | [CH3] + NC(O)(CO)C[S] | 305.4 |

C1=NOCC1:

| bond | radicals formed | bond dissociation enthalpy (kJ/mol) |
| --- | --- | --- |
| C-H | [C]1=NOCC1 + [H] | 473.3 |
| C-H | [CH]1CC=NO1 + [H] | 389.9 |
| C-H | [CH]1C=NOC1 + [H] | 345.6 |

COc1ccc(S)nn1:

| bond | radicals formed | bond dissociation enthalpy (kJ/mol) |
| --- | --- | --- |
| C-H | COc1[c]cc(S)nn1 + [H] | 473.1 |
| C-H | COc1c[c]c(S)nn1 + [H] | 468.0 |
| C-O | C[O] + Sc1cc[c]nn1 | 440.2 |
| C-H | [CH2]Oc1ccc(S)nn1 + [H] | 414.7 |
| C-S | COc1cc[c]nn1 + [SH] | 359.6 |
| S-H | COc1ccc([S])nn1 + [H] | 355.7 |
| C-O | [CH3] + [O]c1ccc(S)nn1 | 302.2 |

CC(=O)C(C#N)CCN:

| bond | radicals formed | bond dissociation enthalpy (kJ/mol) |
| --- | --- | --- |
| C-C | CC(=O)[CH]CCN + [C]#N | 469.1 |
| C-H | CC(=O)C(C#N)[CH]CN + [H] | 425.2 |
| N-H | CC(=O)C(C#N)CC[NH] + [H] | 424.0 |
| C-H | [CH2]C(=O)C(C#N)CCN + [H] | 407.1 |
| C-H | CC(=O)C(C#N)C[CH]N + [H] | 391.0 |
| C-N | [CH2]CC(C#N)C(C)=O + [NH2] | 370.7 |
| C-C | [CH3] + N#CC([C]=O)CCN | 369.2 |
| C-H | CC(=O)[C](C#N)CCN + [H] | 361.9 |
| C-C | [CH2]C(C#N)C(C)=O + [CH2]N | 361.3 |
| C-C | CC(=O)[CH]C#N + [CH2]CN | 340.4 |
| C-C | C[C]=O + N#C[CH]CCN | 319.8 |

C[Si](C)(C)CC#CF:

| bond | radicals formed | bond dissociation enthalpy (kJ/mol) |
| --- | --- | --- |
| C-F | [C]#CC[Si](C)(C)C + [F] | 524.8 |
| C-C | [CH2][Si](C)(C)C + [C]#CF | 517.0 |
| C-H | [CH2][Si](C)(C)CC#CF + [H] | 423.6 |
| C-Si | [CH3] + C[Si](C)CC#CF | 389.8 |
| C-H | C[Si](C)(C)[CH]C#CF + [H] | 375.1 |
| C-Si | C[Si](C)C + [CH2]C#CF | 347.3 |

CC(C)(C)C1COC1=O:

| bond | radicals formed | bond dissociation enthalpy (kJ/mol) |
| --- | --- | --- |
| C-H | [CH2]C(C)(C)C1COC1=O + [H] | 428.5 |
| C-H | CC(C)(C)C1[CH]OC1=O + [H] | 422.1 |
| C-H | CC(C)(C)[C]1COC1=O + [H] | 405.9 |
| C-C | C[C](C)C + O=C1[CH]CO1 | 368.3 |
| C-C | [CH3] + C[C](C)C1COC1=O | 365.4 |